Effects of one substituent, computed (isolated molecules, 298.15 K, from a machine-learned potential, ±2 kJ/mol):

Addition of hydrogen cyanide to the carbonyl group with C#N:

| substituent | molecule | product | reaction enthalpy (kJ/mol) |
| --- | --- | --- | --- |
| phenoxy | O=CCC(CF)COc1ccccc1 | N#CC(O)CC(CF)COc1ccccc1 | -52.7 |
| H | CC(CF)CC=O | CC(CF)CC(O)C#N | -51.6 |
| chloromethyl | O=CCC(CF)CCCl | N#CC(O)CC(CF)CCCl | -51.6 |
| trifluoromethyl | O=CCC(CF)CC(F)(F)F | N#CC(O)CC(CF)CC(F)(F)F | -48.6 |
| difluoromethyl | O=CCC(CF)CC(F)F | N#CC(O)CC(CF)CC(F)F | -47.3 |
| 2-hydroxyethyl | O=CCC(CF)CCCO | N#CC(O)CC(CF)CCCO | -44.0 |

Bond dissociation enthalpy:

| substituent | molecule | product | bond dissociation enthalpy (kJ/mol) |
| --- | --- | --- | --- |
| mercapto | CN(C)C(S)NC(=O)c1ccccc1 | CN(C)C([NH])S + O=[C]c1ccccc1 | 385.3 |
| H | CN(C)CNC(=O)c1ccccc1 | CN(C)C[NH] + O=[C]c1ccccc1 | 404.3 |
| ethyl | CCC(NC(=O)c1ccccc1)N(C)C | CCC([NH])N(C)C + O=[C]c1ccccc1 | 406.8 |
| isopropyl | CC(C)C(NC(=O)c1ccccc1)N(C)C | CC(C)C([NH])N(C)C + O=[C]c1ccccc1 | 409.4 |
| aminomethyl | CN(C)C(CN)NC(=O)c1ccccc1 | CN(C)C([NH])CN + O=[C]c1ccccc1 | 410.0 |
| formyl | CN(C)C(C=O)NC(=O)c1ccccc1 | CN(C)C([NH])C=O + O=[C]c1ccccc1 | 410.0 |
| dimethylamino | CN(C)C(NC(=O)c1ccccc1)N(C)C | CN(C)C([NH])N(C)C + O=[C]c1ccccc1 | 412.8 |
| methoxycarbonyl | COC(=O)C(NC(=O)c1ccccc1)N(C)C | COC(=O)C([NH])N(C)C + O=[C]c1ccccc1 | 413.3 |

Deprotonation enthalpy:

| substituent | molecule | product | deprotonation enthalpy (kJ/mol) |
| --- | --- | --- | --- |
| nitro | CC(CN(C)C)[N+](=O)[O-] | C[C-](CN(C)C)[N+](=O)[O-] | 1479.3 |
| formyl | CC(C=O)CN(C)C | C[C-](C=O)CN(C)C | 1507.2 |
| acetyl | CC(=O)C(C)CN(C)C | CC(=O)[C-](C)CN(C)C | 1528.7 |
| methylsulfonyl | CC(CN(C)C)S(C)(=O)=O | C[C-](CN(C)C)S(C)(=O)=O | 1535.4 |
| carboxy | CC(CN(C)C)C(=O)O | C[C-](CN(C)C)C(=O)O | 1535.5 |
| methoxycarbonyl | COC(=O)C(C)CN(C)C | COC(=O)[C-](C)CN(C)C | 1541.7 |
| cyano | CC(C#N)CN(C)C | C[C-](C#N)CN(C)C | 1552.0 |
| carbamoyl | CC(CN(C)C)C(N)=O | C[C-](CN(C)C)C(N)=O | 1561.7 |